Conformers, computed (gas phase, atoms numbered as in the SMILES, hydrogens last, machine-learned potential, ±0.4 kJ/mol)

NC(=O)[C@H]1CC[C@@H](CCO)[C@H]1Cc1ccc(C=O)nc1

conformer: shape | relative energy (kJ/mol)
1: H21-N1-C2-O3 -13°; N1-C2-C4-C5 158°; C6-C7-C8-C9 -173°; C7-C8-C9-O10 -69°; C8-C9-O10-H33 -172° | 0.00
2: H21-N1-C2-O3 -170°; N1-C2-C4-C5 108°; C6-C7-C8-C9 -60°; C7-C8-C9-O10 -59°; C8-C9-O10-H33 70° | 7.21
3: H21-N1-C2-O3 -178°; N1-C2-C4-C5 29°; C6-C7-C8-C9 -162°; C7-C8-C9-O10 -58°; C8-C9-O10-H33 -65° | 8.39
4: H21-N1-C2-O3 5°; N1-C2-C4-C5 93°; C6-C7-C8-C9 -69°; C7-C8-C9-O10 66°; C8-C9-O10-H33 61° | 8.48
5: H21-N1-C2-O3 -170°; N1-C2-C4-C5 155°; C6-C7-C8-C9 -70°; C7-C8-C9-O10 178°; C8-C9-O10-H33 62° | 10.32

NC(=O)[C@H]1CC[C@@H](CCO)[C@@H]1Cc1ccc(C=O)nc1

1: H21-N1-C2-O3 -165°; N1-C2-C4-C5 112°; C6-C7-C8-C9 179°; C7-C8-C9-O10 58°; C8-C9-O10-H33 172° | 0.00
2: H21-N1-C2-O3 -9°; N1-C2-C4-C5 113°; C6-C7-C8-C9 -63°; C7-C8-C9-O10 -175°; C8-C9-O10-H33 -176° | 2.43
3: H21-N1-C2-O3 8°; N1-C2-C4-C5 84°; C6-C7-C8-C9 -77°; C7-C8-C9-O10 -63°; C8-C9-O10-H33 -61° | 4.08
4: H21-N1-C2-O3 -8°; N1-C2-C4-C5 110°; C6-C7-C8-C9 -72°; C7-C8-C9-O10 64°; C8-C9-O10-H33 63° | 4.29
5: H21-N1-C2-O3 -5°; N1-C2-C4-C5 -12°; C6-C7-C8-C9 -75°; C7-C8-C9-O10 -65°; C8-C9-O10-H33 177° | 5.26

CC(=O)c1cc(C(=O)O)on1

1: C1-C2-C4-C5 180°; C5-C6-C7-O8 0°; C6-C7-O9-H16 -180° | 0.00
2: C1-C2-C4-C5 180°; C5-C6-C7-O8 0°; C6-C7-O9-H16 0° | 9.10
3: C1-C2-C4-C5 0°; C5-C6-C7-O8 1°; C6-C7-O9-H16 -180° | 19.56
4: C1-C2-C4-C5 -1°; C5-C6-C7-O8 180°; C6-C7-O9-H16 180° | 21.62
5: C1-C2-C4-C5 180°; C5-C6-C7-O8 -180°; C6-C7-O9-H16 0° | 24.66

CN(C)COc1cccc(S)c1

1: C1-N2-C4-O5 -64°; N2-C4-O5-C6 179°; C4-O5-C6-C7 -178°; C9-C10-S11-H24 -1° | 0.00
2: C1-N2-C4-O5 64°; N2-C4-O5-C6 178°; C4-O5-C6-C7 1°; C9-C10-S11-H24 0° | 0.08
3: C1-N2-C4-O5 64°; N2-C4-O5-C6 -179°; C4-O5-C6-C7 178°; C9-C10-S11-H24 174° | 0.77
4: C1-N2-C4-O5 -65°; N2-C4-O5-C6 -77°; C4-O5-C6-C7 -169°; C9-C10-S11-H24 -171° | 5.82
5: C1-N2-C4-O5 65°; N2-C4-O5-C6 77°; C4-O5-C6-C7 -10°; C9-C10-S11-H24 1° | 6.14

C=C(COCO)[C@]1(OCn2ncnn2)COCC(C)(C)C1

1: C1-C2-C3-O4 -122°; C2-C3-O4-C5 -177°; C3-O4-C5-O6 -67°; O4-C5-O6-H28 -66°; C1-C2-C7-O8 -23°; C2 on C7 equatorial; O8 on C7 axial; C19 on C18 axial; C20 on C18 equatorial | 0.00
2: C1-C2-C3-O4 104°; C2-C3-O4-C5 170°; C3-O4-C5-O6 -69°; O4-C5-O6-H28 -70°; C1-C2-C7-O8 -22° | 20.21
3: C1-C2-C3-O4 -109°; C2-C3-O4-C5 73°; C3-O4-C5-O6 66°; O4-C5-O6-H28 63°; C1-C2-C7-O8 -131° | 21.16
4: C1-C2-C3-O4 -11°; C2-C3-O4-C5 -84°; C3-O4-C5-O6 -69°; O4-C5-O6-H28 -64°; C1-C2-C7-O8 -125° | 22.07
5: C1-C2-C3-O4 -3°; C2-C3-O4-C5 -152°; C3-O4-C5-O6 -68°; O4-C5-O6-H28 88°; C1-C2-C7-O8 128° | 24.34

C=CCOC(=O)C(N)N

1: C1-C2-C3-O4 124°; C2-C3-O4-C5 177°; C3-O4-C5-O6 0°; O4-C5-C7-N8 -93°; C5-C7-N8-H16 -51° | 0.00
2: C1-C2-C3-O4 -118°; C2-C3-O4-C5 -81°; C3-O4-C5-O6 -2°; O4-C5-C7-N8 179°; C5-C7-N8-H16 55° | 0.43
3: C1-C2-C3-O4 -115°; C2-C3-O4-C5 -79°; C3-O4-C5-O6 1°; O4-C5-C7-N8 55°; C5-C7-N8-H16 -177° | 0.67
4: C1-C2-C3-O4 123°; C2-C3-O4-C5 177°; C3-O4-C5-O6 1°; O4-C5-C7-N8 53°; C5-C7-N8-H16 -177° | 1.13
5: C1-C2-C3-O4 1°; C2-C3-O4-C5 180°; C3-O4-C5-O6 2°; O4-C5-C7-N8 59°; C5-C7-N8-H16 -179° | 1.77